Geometry and vibrations, computed (gas phase, Å, at the energy minimum)

**C[C@H](CN(C)C)N(C[C@H]1CC[C@@H](O)CC[C@@H]1CN)c1nsc(Cl)n1, C16H30ClN5OS**

Harmonic vibrations (cm^-1): 24, 27, 38, 43, 54, 68, 71, 91, 111, 115, 131, 142, 159, 185, 197, 210, 214, 225, 247, 252, 255, 262, 274, 275, 322, 327, 337, 351, 355, 362, 386, 407, 415, 420, 427, 448, 455, 484, 488, 504, 547, 606, 622, 633, 649, 725, 746, 758, 827, 837, 848, 857, 876, 888, 890, 911, 926, 934, 949, 962, 983, 1017, 1040, 1063, 1066, 1069, 1071, 1073, 1082, 1094, 1108, 1115, 1123, 1125, 1136, 1153, 1156, 1176, 1190, 1195, 1204, 1221, 1242, 1257, 1259, 1275, 1280, 1298, 1304, 1309, 1317, 1330, 1338, 1347, 1350, 1359, 1368, 1373, 1380, 1388, 1393, 1400, 1404, 1413, 1418, 1422, 1436, 1445, 1453, 1471, 1486, 1492, 1492, 1497, 1497, 1500, 1502, 1506, 1509, 1512, 1513, 1516, 1518, 1526, 1600, 1680, 2930, 2934, 2944, 2971, 3002, 3009, 3016, 3027, 3035, 3038, 3041, 3047, 3050, 3058, 3067, 3074, 3076, 3077, 3083, 3086, 3095, 3118, 3119, 3121, 3126, 3128, 3135, 3478, 3573, 3837
Zero-point energy: 294.9 kcal/mol
Entropy at 298.15 K (vibrations below 60 cm^-1 counted as 60): 716.0 J/(mol K)
Rotational constants (GHz): 0.194, 0.163, 0.107

54
C16H30ClN5OS
O -3.52 -2.27 -2.41
C 0.58 5.24 -0.52
H -0.52 5.29 -0.59
H 1.00 5.86 -1.31
H 0.88 5.65 0.44
H 1.43 -2.86 -0.22
C -0.31 -0.48 -1.32
N -0.42 -0.34 2.98
C 0.74 3.37 -1.97
C -2.27 -2.14 -1.73
C -1.46 -3.36 -2.12
H 0.54 -2.63 -2.47
C 1.47 1.83 0.64
C 1.09 -0.65 0.74
H 0.47 -4.26 -1.88
H 2.46 2.52 2.43
N 0.77 0.69 1.23
H 0.02 -4.75 0.45
H -4.09 -1.56 -2.13
C -1.00 0.01 4.09
C 2.72 2.22 1.41
H 0.55 -0.59 -2.00
H -0.09 -4.16 2.69
N 0.22 -3.44 2.05
H -1.55 -3.48 -3.20
H -0.35 3.35 -2.13
C -0.04 -1.30 -0.06
H 1.37 -1.30 1.57
H -0.17 -2.57 2.40
H -2.46 -2.17 -0.65
H 1.97 -0.56 0.10
S -0.87 1.67 4.43
N 1.08 3.88 -0.65
H -0.34 0.57 -1.04
H -2.35 -0.03 -1.85
H 1.77 1.48 -0.35
H -0.93 -1.27 0.57
C 0.55 3.04 0.41
H 0.49 3.62 1.32
H 1.11 2.35 -2.09
H 1.20 3.99 -2.73
N 0.00 1.95 3.06
H 3.42 1.38 1.46
H -1.92 -4.23 -1.67
H 3.21 3.05 0.91
H -0.47 2.69 0.18
C 0.03 -3.27 -1.75
C -0.27 -3.72 0.70
H -1.46 -0.78 -3.15
H -1.36 -3.68 0.63
Cl -1.82 -1.09 5.10
C 0.14 0.80 2.42
C 0.34 -2.79 -0.34
C -1.62 -0.81 -2.07

**C[C@H](CN(C)C)NNC(=O)c1ccc(Cl)cc1C(F)(F)F, C13H17ClF3N3O**

Harmonic vibrations (cm^-1): 21, 31, 44, 69, 74, 80, 82, 113, 125, 142, 158, 169, 208, 227, 248, 255, 262, 274, 297, 318, 334, 354, 359, 384, 389, 400, 420, 452, 482, 488, 509, 524, 549, 609, 620, 631, 669, 735, 742, 793, 821, 835, 861, 864, 898, 914, 931, 951, 978, 989, 1070, 1072, 1075, 1099, 1116, 1128, 1134, 1147, 1160, 1169, 1171, 1205, 1216, 1218, 1247, 1286, 1298, 1310, 1315, 1327, 1340, 1354, 1386, 1413, 1422, 1437, 1446, 1470, 1488, 1495, 1497, 1502, 1505, 1512, 1516, 1519, 1527, 1555, 1612, 1647, 1726, 2930, 2939, 2945, 3020, 3041, 3063, 3078, 3091, 3118, 3126, 3131, 3144, 3203, 3218, 3230, 3463, 3655
Zero-point energy: 187.6 kcal/mol
Entropy at 298.15 K (vibrations below 60 cm^-1 counted as 60): 632.2 J/(mol K)
Rotational constants (GHz): 0.585, 0.135, 0.116

38
C13H17ClF3N3O
O -1.61 -0.08 -0.03
H 1.72 -3.34 0.95
H 2.21 -2.99 -0.72
N 0.90 -0.72 -0.99
F 0.61 1.85 1.93
H -0.47 -5.14 -1.47
H 2.58 0.29 0.89
H 1.21 -4.71 -1.80
H -0.59 -4.00 1.35
H 0.78 -5.43 -0.24
C -2.91 3.88 -0.92
H 0.99 1.33 -1.13
H -0.55 5.35 1.01
C -2.42 2.58 -0.91
H 0.56 -1.16 1.05
C -0.88 -3.43 0.46
H 2.95 -1.23 1.68
C -2.22 4.87 -0.24
C 0.44 -4.74 -1.03
H 3.41 -0.98 -0.02
H 0.14 -1.28 -1.36
N 0.41 0.58 -0.79
C -0.83 0.81 -0.32
H -3.83 4.12 -1.44
H -1.76 -3.89 0.02
C 1.31 -1.34 0.28
H -2.96 1.79 -1.41
C 0.69 2.99 1.24
F 1.77 2.89 0.44
C -1.06 4.57 0.46
C -0.57 3.27 0.45
C 2.64 -0.78 0.73
Cl -2.81 6.49 -0.24
H -1.15 -2.42 0.75
C -1.24 2.26 -0.24
F 0.95 3.97 2.11
N 0.19 -3.40 -0.53
C 1.42 -2.83 0.01

**C[C@H](CN(C)C)c1ccon1, C8H14N2O**

Harmonic vibrations (cm^-1): 37, 53, 92, 100, 193, 218, 230, 264, 272, 315, 337, 394, 420, 464, 523, 608, 709, 727, 785, 878, 885, 894, 910, 931, 938, 992, 1034, 1068, 1074, 1087, 1120, 1129, 1144, 1158, 1198, 1226, 1301, 1310, 1316, 1332, 1367, 1406, 1420, 1444, 1459, 1471, 1486, 1493, 1494, 1502, 1506, 1511, 1512, 1519, 1612, 2922, 2939, 2944, 3040, 3046, 3074, 3076, 3086, 3114, 3124, 3130, 3140, 3266, 3287
Zero-point energy: 135.9 kcal/mol
Entropy at 298.15 K (vibrations below 60 cm^-1 counted as 60): 441.9 J/(mol K)
Rotational constants (GHz): 2.491, 0.538, 0.533

25
C8H14N2O
H 1.82 0.82 -2.01
C 3.44 -0.78 1.69
H -2.54 -1.46 -0.74
H 0.40 -1.07 -1.23
H -3.12 0.01 1.24
H -0.80 -0.94 0.90
C 1.78 -0.67 0.28
C -2.78 0.86 0.62
H -3.19 -0.14 -1.73
C -2.29 -0.52 -1.26
H -3.65 1.25 0.09
C 2.52 0.09 1.23
H 2.39 1.12 1.52
C 0.62 -0.24 -0.56
C -0.59 -0.01 0.36
N 2.24 -1.89 0.19
H 1.19 1.84 -0.72
H 4.24 -0.71 2.41
H -0.32 0.74 1.11
O 3.30 -1.97 1.09
C 0.96 1.00 -1.37
H 0.11 1.29 -1.99
H -1.57 -0.74 -2.04
H -2.40 1.63 1.27
N -1.76 0.48 -0.34

**C[C@H](CN(C)C)c1nnc(OC(=O)c2ccc3n[nH]cc3c2)s1, C15H17N5O2S**

Harmonic vibrations (cm^-1): 12, 16, 34, 41, 50, 56, 73, 101, 132, 144, 170, 182, 229, 235, 242, 249, 266, 278, 304, 317, 368, 374, 400, 406, 428, 436, 456, 481, 506, 574, 578, 594, 600, 621, 662, 689, 700, 708, 709, 738, 777, 788, 797, 798, 843, 861, 863, 926, 934, 949, 955, 961, 994, 1049, 1064, 1070, 1075, 1082, 1094, 1119, 1133, 1149, 1156, 1164, 1187, 1198, 1226, 1247, 1264, 1276, 1311, 1314, 1326, 1331, 1366, 1383, 1404, 1406, 1416, 1426, 1444, 1469, 1492, 1494, 1494, 1499, 1505, 1507, 1509, 1510, 1514, 1517, 1526, 1563, 1583, 1678, 1784, 2921, 2934, 2941, 3044, 3054, 3079, 3082, 3084, 3122, 3126, 3129, 3134, 3205, 3218, 3220, 3275, 3661
Zero-point energy: 197.5 kcal/mol
Entropy at 298.15 K (vibrations below 60 cm^-1 counted as 60): 635.6 J/(mol K)
Rotational constants (GHz): 0.692, 0.085, 0.084

40
C15H17N5O2S
H 2.02 1.65 4.88
H 0.57 0.04 -4.64
C 1.87 3.35 2.92
H 0.16 3.51 4.99
H -0.61 3.90 3.44
C -2.15 -1.69 -5.66
H -1.01 2.39 4.26
C -0.32 -0.57 -4.62
H 1.88 -1.38 4.52
H 3.28 -1.53 3.46
C -0.79 -1.01 -3.34
C 0.07 -0.84 0.18
H 2.99 0.81 2.72
C -0.98 -0.89 -5.77
H 2.37 3.78 3.80
H -4.46 -3.40 -4.06
C -1.92 -1.78 -3.21
C 1.37 1.30 4.05
N 0.24 -1.01 2.37
H -0.63 -0.56 -6.74
C 2.15 0.30 3.20
S 1.46 0.14 0.45
C 1.25 -0.24 2.12
C -0.21 3.09 4.04
H 1.43 4.16 2.34
O -0.52 -1.11 -1.01
H -4.61 -3.26 -6.56
H 0.53 0.76 4.50
N 0.83 2.41 3.29
H 2.62 2.87 2.29
O 0.98 0.09 -2.19
H -2.26 -2.11 -2.24
N -0.45 -1.37 1.24
C -2.61 -2.13 -4.39
N -3.88 -2.82 -6.01
H 3.34 -0.43 4.85
C -3.76 -2.87 -4.68
C -0.00 -0.60 -2.17
N -2.94 -2.12 -6.66
C 2.70 -0.83 4.06